**Calculated geometry and vibrations (isolated molecules, Å, at the energy minimum)**

N#CCC/C(F)=N\O, C4H5FN2O:

Frequencies (harmonic, cm-1): 40, 70, 134, 203, 306, 318, 370, 389, 439, 529, 594, 633, 775, 876, 960, 1012, 1042, 1048, 1198, 1277, 1316, 1339, 1398, 1429, 1483, 1492, 1747, 2301, 3073, 3091, 3122, 3151, 3848
Zero-point energy: 245.3 kJ/mol
Entropy at 298.15 K (vibrations below 60 cm^-1 counted as 60): 379.1 J/(mol K)
Rotational constants (GHz): 3.787, 1.101, 0.902

13
N#CCC/C(F)=N\O C4H5FN2O
H -0.4121 -1.0618 -0.7512
N -0.0728 -1.0303 1.9430
C 0.7250 -0.7640 0.9964
C 0.4193 -0.4425 -0.4233
F 2.0156 -0.7326 1.3237
H 1.2920 -0.6707 -1.0304
C 0.0407 1.0394 -0.5673
O -1.3943 -0.9971 1.4695
H 0.8543 1.6771 -0.2242
C -0.2564 1.3706 -1.9593
N -0.4829 1.6032 -3.0685
H -0.8363 1.2549 0.0406
H -1.8920 -1.2463 2.2509

N#CCC/C=N/O, C4H6N2O:

Frequencies (harmonic, cm-1): 68, 119, 149, 209, 279, 375, 402, 404, 507, 674, 757, 920, 928, 973, 1023, 1052, 1104, 1206, 1287, 1299, 1320, 1409, 1446, 1477, 1490, 1709, 2300, 3048, 3083, 3084, 3128, 3131, 3844
Zero-point energy: 264.4 kJ/mol
Entropy at 298.15 K (vibrations below 60 cm^-1 counted as 60): 359.2 J/(mol K)
Rotational constants (GHz): 13.537, 1.005, 0.946

13
N#CCC/C=N/O C4H6N2O
N 1.3775 0.4400 0.9151
N -3.3716 -1.3214 -0.7845
H -0.0262 -0.7048 -1.6105
O 2.6533 0.9454 1.1875
C -2.3762 -0.9714 -0.3123
C -0.2033 0.0531 -0.8452
H -0.7067 0.8793 -1.3505
H -1.3021 0.2352 1.0104
C -1.1050 -0.5158 0.2478
H 1.8349 0.9591 -1.0145
H 2.7318 0.8208 2.1357
C 1.1111 0.5321 -0.3250
H -0.6175 -1.3516 0.7459